Enthalpies of isomers, calculated (gas phase, 298.15 K)

C6H11BO5 (±0.2 kcal/mol)

| isomer | relative enthalpy (kcal/mol) |
| --- | --- |
| O=C(/C=C(\O)CCO)CB(O)O | 0.0 |
| O=C(/C=C(/O)CCO)CB(O)O | 7.1 |

CN4O2S (±0.4 kcal/mol)

| isomer | relative enthalpy (kcal/mol) |
| --- | --- |
| O=[N+]([O-])c1nnsn1 | 0.0 |
| O=[N+]([O-])c1nnns1 | 13.5 |

C7H9BO5 (±0.2 kcal/mol)

| isomer | relative enthalpy (kcal/mol) |
| --- | --- |
| C=C/C=C(\B(O)O)C(=O)OC(C)=O | 0.0 |
| C=C/C=C(/B(O)O)C(=O)OC(C)=O | 1.7 |

C4H10O3Si (±0.4 kcal/mol)

| isomer | relative enthalpy (kcal/mol) |
| --- | --- |
| CCO[SiH2]OC(C)=O | 0.0 |
| CCO[SiH2]C(=O)OC | 44.5 |
| CO[C@@](O)(C=O)C[SiH3] | 81.6 |
| COC(=O)COC[SiH3] | 82.8 |
| OC(O)(C[SiH3])[C@@H]1CO1 | 90.1 |

C11H11ClO2 (±0.6 kcal/mol)

| isomer | relative enthalpy (kcal/mol) |
| --- | --- |
| C/C(=C/c1ccc(Cl)cc1)CC(=O)O | 0.0 |
| CC(=O)O/C(C)=C\c1ccc(Cl)cc1 | 7.2 |
| O=C(Cl)/C=C/[C@@H](O)Cc1ccccc1 | 14.8 |
| C[C@@H](O)/C=C\C(=O)c1ccc(Cl)cc1 | 19.8 |

C17H24Cl2NOPS (±0.3 kcal/mol)

| isomer | relative enthalpy (kcal/mol) |
| --- | --- |
| CO[C@@H]1CCN([P@](C)CC(CCl)CCl)C[C@@H]1C#Cc1cccs1 | 0.0 |
| CO[C@@H]1CCN([P@@](C)CC(CCl)CCl)C[C@@H]1C#Cc1cccs1 | 1.6 |
| CO[C@@H]1CCN([P@](C)CC(CCl)CCl)C[C@H]1C#Cc1cccs1 | 4.0 |
| CO[C@@H]1CCN([P@@](C)CC(CCl)CCl)C[C@H]1C#Cc1cccs1 | 5.5 |

C6H13BO3 (±0.5 kcal/mol)

| isomer | relative enthalpy (kcal/mol) |
| --- | --- |
| CC[C@@H]1CC[C@H](B(O)O)O1 | 0.0 |
| CO[C@@H]1CC[C@H](B(O)O)C1 | 4.2 |
| OB(O)[C@@H]1CCCCCO1 | 5.6 |
| OB(O)[C@@H]1CCCCOC1 | 8.2 |

C12H24N2O3SSi (±0.3 kcal/mol)

| isomer | relative enthalpy (kcal/mol) |
| --- | --- |
| C[Si](C)(C)CN[C@@H]1[C@@H](C(=O)O)CC[C@@]2(S)NCO[C@@H]12 | 0.0 |
| C[Si](C)(C)CN[C@H]1[C@@H](C(=O)O)CC[C@@]2(S)NCO[C@@H]12 | 1.0 |
| C[Si](C)(C)CN[C@@H]1[C@@H](C(=O)O)CC[C@]2(S)NCO[C@@H]12 | 5.6 |
| C[Si](C)(C)CN[C@@H]1[C@@H](C(=O)O)CC[C@@]2(S)NCO[C@H]12 | 6.5 |